## Conformers (computed, isolated molecules, atoms numbered as in the SMILES, hydrogens last, ±0.1 kcal/mol)

### O=CC[C@H](O)CF

conformer: shape, ΔE (kcal/mol)
- 1: O1-C2-C3-C4 6°; C2-C3-C4-O5 -62°; C3-C4-O5-H12 65°; C3-C4-C6-F7 -60°; hydrogen bond O5-H···O1 2.14 Å, 0.00
- 2: O1-C2-C3-C4 -11°; C2-C3-C4-O5 57°; C3-C4-O5-H12 -56°; C3-C4-C6-F7 -56°; hydrogen bond O5-H···O1 2.07 Å, 0.67
- 3: O1-C2-C3-C4 -2°; C2-C3-C4-O5 -168°; C3-C4-O5-H12 -174°; C3-C4-C6-F7 176°, 1.13
- 4: O1-C2-C3-C4 0°; C2-C3-C4-O5 -166°; C3-C4-O5-H12 -74°; C3-C4-C6-F7 62°, 1.23
- 5: O1-C2-C3-C4 -124°; C2-C3-C4-O5 -63°; C3-C4-O5-H12 -175°; C3-C4-C6-F7 178°, 2.05

### O=CC[C@H](O)c1cccs1

- 1: O1-C2-C3-C4 6°; C2-C3-C4-O5 -60°; C3-C4-O5-H15 61°; C3-C4-C6-C7 -96°; hydrogen bond O5-H···O1 2.10 Å, 0.00
- 2: O1-C2-C3-C4 9°; C2-C3-C4-O5 -165°; C3-C4-O5-H15 -174°; C3-C4-C6-C7 -100°, 1.12
- 3: O1-C2-C3-C4 -7°; C2-C3-C4-O5 54°; C3-C4-O5-H15 -60°; C3-C4-C6-C7 -118°; hydrogen bond O5-H···O1 2.08 Å, 1.63
- 4: O1-C2-C3-C4 -19°; C2-C3-C4-O5 -73°; C3-C4-O5-H15 178°; C3-C4-C6-C7 -115°, 1.78
- 5: O1-C2-C3-C4 -113°; C2-C3-C4-O5 -59°; C3-C4-O5-H15 -173°; C3-C4-C6-C7 -113°, 1.88

### O=CC[C@H](O)c1ccncc1

- 1: O1-C2-C3-C4 5°; C2-C3-C4-O5 -61°; C3-C4-O5-H16 64°; C3-C4-C6-C7 -74°; hydrogen bond O5-H···O1 2.12 Å, 0.00
- 2: O1-C2-C3-C4 -13°; C2-C3-C4-O5 59°; C3-C4-O5-H16 -56°; C3-C4-C6-C7 121°; hydrogen bond O5-H···O1 2.03 Å, 1.57
- 3: O1-C2-C3-C4 9°; C2-C3-C4-O5 -163°; C3-C4-O5-H16 -179°; C3-C4-C6-C7 -97°, 1.99
- 4: O1-C2-C3-C4 -19°; C2-C3-C4-O5 -73°; C3-C4-O5-H16 163°; C3-C4-C6-C7 -85°, 2.48